## Computed bonds broken and formed (gas phase, 298.15 K, bond dissociation enthalpies in kJ/mol, ±1.9 kJ/mol)

BrCBr + N -> NBr + CBr
Broken: Br-C in BrCBr 274.0, N-H in N 448.6
Formed: Br-N in NBr 217.8, C-H in CBr 420.9
ΔH = 722.6 - 638.7 = 83.9 kJ/mol

CS(=O)(=O)C(N)(O)CF + OO -> NC(O)(O)CF + CS(=O)(=O)O
Broken: C-S in CS(=O)(=O)C(N)(O)CF 272.2, O-O in OO 209.5
Formed: C-O in NC(O)(O)CF 418.5, S-O in CS(=O)(=O)O 378.3
ΔH = 481.7 - 796.8 = -315.1 kJ/mol